Calculated proton affinities of N=C(CC=O)OCO (gas phase, 298.15 K, ±1.9 kJ/mol)

ion formed,atom,proton affinity (kJ/mol)
[NH2+]=C(CC=O)OCO,N,935.9